**Geometry and vibrations (calculated, gas phase, Å, at the energy minimum)**

NC(=O)/C=C\Br, C3H4BrNO

Vibrational wavenumbers, cm⁻¹: 21, 172, 210, 299, 312, 522, 578, 616, 660, 666, 821, 894, 966, 1108, 1212, 1331, 1412, 1623, 1648, 1745, 3183, 3226, 3598, 3739
Zero-point energy: 1.895 eV
Entropy at 298.15 K (vibrations below 60 cm^-1 counted as 60): 349.9 J/(mol K)
Rotational constants (GHz): 6.773, 1.121, 0.962

10
NC(=O)/C=C\Br
N -0.510 -0.239 1.462
H -0.497 -0.515 2.427
C 0.684 0.029 -0.664
C 0.656 -0.329 0.783
H 1.681 -0.077 -1.072
C -0.250 0.434 -1.524
H -1.373 0.017 1.023
H -0.007 0.639 -2.554
O 1.695 -0.687 1.312
Br -2.081 0.727 -1.193

OB(O)/C=C/Br, C2H4BBrO2

Vibrational wavenumbers, cm⁻¹: 85, 125, 149, 242, 391, 480, 508, 555, 639, 730, 810, 838, 981, 1009, 1034, 1193, 1302, 1377, 1432, 1628, 3155, 3218, 3865, 3899
Zero-point energy: 1.838 eV
Entropy at 298.15 K (vibrations below 60 cm^-1 counted as 60): 356.3 J/(mol K)
Rotational constants (GHz): 9.128, 0.737, 0.682

10
OB(O)/C=C/Br
C -0.192 1.615 0.054
H -1.267 1.606 -0.045
O -1.469 -0.960 -0.200
O 0.588 -2.057 -0.018
C 0.555 0.513 0.069
H 1.531 -1.935 0.088
H -1.773 -1.867 -0.264
H 1.629 0.619 0.171
B -0.118 -0.889 -0.053
Br 0.517 3.354 0.198

OB(O)/C=C\Br, C2H4BBrO2

Vibrational wavenumbers, cm⁻¹: 52, 150, 262, 280, 426, 560, 566, 611, 642, 647, 758, 806, 972, 1036, 1064, 1173, 1293, 1393, 1443, 1640, 3140, 3219, 3811, 3855
Zero-point energy: 1.847 eV
Entropy at 298.15 K (vibrations below 60 cm^-1 counted as 60): 349.4 J/(mol K)
Rotational constants (GHz): 6.159, 1.097, 0.931

10
OB(O)/C=C\Br
H 0.187 1.563 2.390
H -0.623 1.540 -0.838
O 0.331 0.675 2.055
B 0.023 0.584 0.733
C 0.232 -0.827 0.086
Br -0.574 -0.140 -2.586
C 0.044 -1.237 -1.166
H 0.222 -2.241 -1.515
O -0.431 1.692 0.091
H 0.591 -1.609 0.750

OCC/C=C/Br, C4H7BrO

Vibrational wavenumbers, cm⁻¹: 64, 129, 157, 239, 312, 338, 380, 500, 730, 788, 872, 916, 971, 1019, 1092, 1120, 1195, 1221, 1275, 1312, 1361, 1384, 1428, 1480, 1519, 1669, 3008, 3042, 3098, 3111, 3162, 3212, 3813
Zero-point energy: 2.846 eV
Entropy at 298.15 K (vibrations below 60 cm^-1 counted as 60): 364.2 J/(mol K)
Rotational constants (GHz): 7.017, 0.767, 0.721

13
OCC/C=C/Br
C -1.008 0.790 1.388
H 0.937 -1.239 0.920
H 0.813 1.309 -0.404
C 0.165 0.518 -0.782
H -0.239 1.426 1.798
C 0.988 -0.755 -0.956
O 1.617 -1.149 0.247
H -0.215 0.828 -1.757
C -0.980 0.292 0.156
H 0.353 -1.558 -1.346
H 1.789 -0.584 -1.671
H -1.794 -0.340 -0.181
Br -2.425 0.463 2.587